Vibrations, computed (isolated molecules, harmonic):

COCNC(=O)Cc1ccc(N)cc1, C10H14N2O2:

Harmonic vibrations (cm^-1): 12, 30, 49, 70, 90, 127, 163, 216, 262, 281, 289, 345, 357, 391, 398, 416, 483, 510, 558, 577, 622, 630, 653, 662, 738, 806, 834, 838, 866, 890, 936, 949, 956, 974, 1034, 1090, 1093, 1118, 1144, 1171, 1184, 1200, 1204, 1230, 1236, 1271, 1309, 1329, 1341, 1352, 1358, 1428, 1464, 1473, 1480, 1497, 1498, 1514, 1554, 1561, 1631, 1658, 1677, 1746, 3020, 3061, 3064, 3084, 3108, 3136, 3147, 3167, 3168, 3183, 3186, 3570, 3622, 3673
Zero-point energy: 147.3 kcal/mol
Entropy at 298.15 K (vibrations below 60 cm^-1 counted as 60): 496.6 J/(mol K)
Rotational constants (GHz): 1.231, 0.356, 0.318

COCNC(=O)Cc1ccncc1, C9H12N2O2:

Harmonic vibrations (cm^-1): 8, 26, 59, 76, 89, 130, 205, 221, 290, 320, 360, 383, 393, 468, 494, 578, 610, 625, 668, 679, 762, 817, 868, 889, 893, 938, 951, 983, 1006, 1009, 1086, 1092, 1105, 1118, 1172, 1184, 1193, 1232, 1237, 1245, 1273, 1275, 1329, 1351, 1370, 1429, 1446, 1468, 1480, 1498, 1499, 1515, 1532, 1557, 1609, 1648, 1750, 3019, 3066, 3068, 3084, 3117, 3140, 3150, 3173, 3174, 3190, 3193, 3630
Zero-point energy: 129.4 kcal/mol
Entropy at 298.15 K (vibrations below 60 cm^-1 counted as 60): 470.9 J/(mol K)
Rotational constants (GHz): 1.452, 0.440, 0.397